**Electron affinities of radicals, computed (gas phase, 298.15 K, ±2 kJ/mol)**

radical: anion; electron affinity (kJ/mol)
[NH]Cc1cccc(NCc2ccccc2)c1: [NH-]Cc1cccc(NCc2ccccc2)c1; 98.9
[NH]Cc1cccc(NCO)c1: [NH-]Cc1cccc(NCO)c1; 111.8
[NH]Cc1cccc(NCCl)c1: [NH-]Cc1cccc(NCCl)c1; 113.7
[NH]Cc1cccc(NC[N+](=O)[O-])c1: [NH-]Cc1cccc(NC[N+](=O)[O-])c1; 118.5
Nc1cccc(N[CH]C(=O)O)c1: Nc1cccc(N[CH-]C(=O)O)c1; 135.2
[NH]c1cccc(NCC2CC2)c1: [NH-]c1cccc(NCC2CC2)c1; 149.5
[NH]c1cccc(NCCc2ccccc2)c1: [NH-]c1cccc(NCCc2ccccc2)c1; 161.6
Nc1cccc([N]CC2CC2)c1: Nc1cccc([N-]CC2CC2)c1; 161.8
Nc1cccc([N]CCc2ccccc2)c1: Nc1cccc([N-]CCc2ccccc2)c1; 169.8
[NH]c1cccc(NCO)c1: [NH-]c1cccc(NCO)c1; 172.7
Nc1cccc([N]CO)c1: Nc1cccc([N-]CO)c1; 178.7
NCc1cccc([N]Cc2ccccc2)c1: NCc1cccc([N-]Cc2ccccc2)c1; 188.0
[NH]c1cccc(NCC(=O)O)c1: [NH-]c1cccc(NCC(=O)O)c1; 188.6
NCc1cccc([N]CO)c1: NCc1cccc([N-]CO)c1; 192.6
Nc1cccc(NC[O])c1: Nc1cccc(NC[O-])c1; 233.0
Nc1cccc([N]CC(=O)O)c1: Nc1cccc([N-]CC(=O)O)c1; 235.7
NCc1cccc(NC[O])c1: NCc1cccc(NC[O-])c1; 243.5
NCc1cccc([N]C[N+](=O)[O-])c1: NCc1cccc([N-]C[N+](=O)[O-])c1; 245.6